Dissociation curves, calculated (isolated molecules, molecules kept rigid in the shapes that they have in contact, zero with the same shapes far apart, ±0.004 eV):

C[C@@H]1C[C@@H]1Br and C#C, Br···H

distance (Å): energy (eV)
2.47: -0.064
2.67: -0.111
2.87: -0.122
3.07: -0.116
3.27: -0.103
3.57: -0.081
3.87: -0.062
4.37: -0.039
4.87: -0.024
5.87: -0.010
6.87: -0.005
8.87: -0.001

C=O and CSSC, C···S

2.84: -0.081
3.04: -0.152
3.24: -0.168
3.44: -0.159
3.64: -0.140
3.94: -0.108
4.24: -0.082
4.74: -0.052
5.24: -0.034
6.24: -0.017
7.24: -0.010
9.24: -0.004

C#CCCC=S and Fc1ccccc1, S···C

3.43: -0.126
3.63: -0.182
3.83: -0.195
4.03: -0.187
4.23: -0.169
4.53: -0.138
4.83: -0.109
5.33: -0.072
5.83: -0.046
6.83: -0.021
7.83: -0.010
9.83: -0.003

C[C@@H]1CC1=O and OC=O, O···H

1.37: -0.135
1.57: -0.410
1.77: -0.467
1.97: -0.437
2.17: -0.378
2.47: -0.288
2.77: -0.214
3.27: -0.133
3.77: -0.086
4.77: -0.041
5.77: -0.021
7.77: -0.008

[C-]#N and C1CCOC1, N···C

2.89: -0.341
3.09: -0.439
3.29: -0.463
3.49: -0.449
3.69: -0.417
3.99: -0.359
4.29: -0.303
4.79: -0.228
5.29: -0.173
6.29: -0.103
7.29: -0.068
9.29: -0.037

F/C=C/CBr and c1ccncc1, Br···C

3.44: -0.180
3.64: -0.244
3.84: -0.260
4.04: -0.251
4.24: -0.229
4.54: -0.190
4.84: -0.152
5.34: -0.101
5.84: -0.067
6.84: -0.031
7.84: -0.016
9.84: -0.006